Computed conformers (gas phase, atoms numbered as in the SMILES, hydrogens last, ±0.004 eV)

C=CCc1cccc(C(=O)OC)c1:

conformer,shape,relative energy (eV)
1,C1-C2-C3-C4 0°; C2-C3-C4-C5 -88°; C7-C8-C9-O10 180°; C8-C9-O11-C12 -180°,0.000
2,C1-C2-C3-C4 0°; C2-C3-C4-C5 -90°; C7-C8-C9-O10 0°; C8-C9-O11-C12 180°,0.000
3,C1-C2-C3-C4 120°; C2-C3-C4-C5 -80°; C7-C8-C9-O10 179°; C8-C9-O11-C12 180°,0.006
4,C1-C2-C3-C4 -118°; C2-C3-C4-C5 -120°; C7-C8-C9-O10 2°; C8-C9-O11-C12 -180°,0.007
5,C1-C2-C3-C4 -120°; C2-C3-C4-C5 80°; C7-C8-C9-O10 1°; C8-C9-O11-C12 -180°,0.010

CC#C[C@H](N)CN:

conformer,shape,relative energy (eV)
1,C3-C4-N5-H12 -50°; C3-C4-C6-N7 -175°; C4-C6-N7-H16 -46°,0.000
2,C3-C4-N5-H12 -48°; C3-C4-C6-N7 -172°; C4-C6-N7-H16 -175°,0.006
3,C3-C4-N5-H12 -51°; C3-C4-C6-N7 65°; C4-C6-N7-H16 -54°,0.020
4,C3-C4-N5-H12 -57°; C3-C4-C6-N7 -56°; C4-C6-N7-H16 -63°,0.022
5,C3-C4-N5-H12 -174°; C3-C4-C6-N7 -59°; C4-C6-N7-H16 56°,0.071

CSNC(=O)NCCl:

conformer,shape,relative energy (eV)
1,C1-S2-N3-C4 -74°; S2-N3-C4-O5 162°; N3-C4-N6-C7 163°; C4-N6-C7-Cl8 -86°,0.000
2,C1-S2-N3-C4 -72°; S2-N3-C4-O5 1°; N3-C4-N6-C7 -163°; C4-N6-C7-Cl8 84°,0.168
3,C1-S2-N3-C4 68°; S2-N3-C4-O5 -3°; N3-C4-N6-C7 -3°; C4-N6-C7-Cl8 75°,0.171
4,C1-S2-N3-C4 -87°; S2-N3-C4-O5 7°; N3-C4-N6-C7 0°; C4-N6-C7-Cl8 72°,0.232